Calculated reaction enthalpies from bond strengths (isolated molecules, 298.15 K, bond dissociation enthalpies in kJ/mol, machine-learned potential, ±2 kJ/mol)

CS(=O)(=O)C(O)C(O)CCl + hydrogen fluoride, F -> OC(F)CCl + CS(=O)(=O)CO: ΔH 41.6 kJ/mol
  broken: C-C in CS(=O)(=O)C(O)C(O)CCl 347.4, F-H in hydrogen fluoride, F 570.3
  formed: C-F in OC(F)CCl 483.3, C-H in CS(=O)(=O)CO 392.8